Computed bond strengths of C=CC(OC#N)C(=C)C (isolated molecules, 298.15 K, from a machine-learned potential, ±2 kJ/mol)

bond: radicals formed | bond dissociation enthalpy (kJ/mol)
C-O: C=C[CH]C(=C)C + N#C[O] | 185
C-H: C=C[C](OC#N)C(=C)C + hydrogen atom, [H] | 337
C-C: C=C[CH]OC#N + C=[C]C | 358
C-C: vinyl radical, [CH]=C + C=C(C)[CH]OC#N | 372
C-H: [CH2]C(=C)C(C=C)OC#N + hydrogen atom, [H] | 374
C-C: C=[C]C(C=C)OC#N + methyl radical, [CH3] | 428
C-H: C=[C]C(OC#N)C(=C)C + hydrogen atom, [H] | 459
C-O: C=CC([O])C(=C)C + [C]#N | 464
C-H: [CH]=CC(OC#N)C(=C)C + hydrogen atom, [H] | 469
C-H: [CH]=C(C)C(C=C)OC#N + hydrogen atom, [H] | 471